**Calculated reaction thermochemistry (isolated molecules, 298.15 K, ±4 kJ/mol)**

reaction: type | ΔH (kJ/mol)
O=C(NCCc1ccccc1)OCCl + O[N+](=O)[O-] = O=C(NCCc1ccc([N+](=O)[O-])cc1)OCCl + O: nitration of the aromatic ring with nitric acid | -119
O=C(NCCc1ccccc1)OCF + O[N+](=O)[O-] = O=C(NCCc1ccc([N+](=O)[O-])cc1)OCF + O: nitration of the aromatic ring with nitric acid | -125
O=C(NCCc1ccccc1)OCO + O = O=C(O)NCCc1ccccc1 + OCO: hydrolysis of the C(=O)-O bond | 17